Conformers (calculated, isolated molecules, atoms numbered as in the SMILES, hydrogens last, ±0.004 eV)

**C=CCN(Br)C(=O)O**

conformer: shape | energy above the lowest (eV)
1: C1-C2-C3-N4 -118°; C2-C3-N4-Br5 71°; C3-N4-C6-O7 -14°; N4-C6-O8-H14 176° | 0.000
2: C1-C2-C3-N4 -7°; C2-C3-N4-Br5 -76°; C3-N4-C6-O7 9°; N4-C6-O8-H14 -178° | 0.025
3: C1-C2-C3-N4 -113°; C2-C3-N4-Br5 -71°; C3-N4-C6-O7 17°; N4-C6-O8-H14 -176° | 0.026
4: C1-C2-C3-N4 118°; C2-C3-N4-Br5 -71°; C3-N4-C6-O7 -164°; N4-C6-O8-H14 176° | 0.044
5: C1-C2-C3-N4 -6°; C2-C3-N4-Br5 -76°; C3-N4-C6-O7 -163°; N4-C6-O8-H14 177° | 0.046

**CN(C[N+](=O)[O-])C(=O)CF**

1: C1-N2-C3-N4 74°; N2-C3-N4-O5 26°; C1-N2-C7-O8 5°; N2-C7-C9-F10 -41° | 0.000
2: C1-N2-C3-N4 -79°; N2-C3-N4-O5 0°; C1-N2-C7-O8 162°; N2-C7-C9-F10 -47° | 0.003
3: C1-N2-C3-N4 -80°; N2-C3-N4-O5 177°; C1-N2-C7-O8 -10°; N2-C7-C9-F10 -44° | 0.045
4: C1-N2-C3-N4 -76°; N2-C3-N4-O5 -2°; C1-N2-C7-O8 168°; N2-C7-C9-F10 -178° | 0.058

**OCCn1ncnn1**

1: H9-O1-C2-C3 56°; O1-C2-C3-N4 -72°; C2-C3-N4-N5 48°; hydrogen bond O1-H···N5 2.15 Å | 0.000
2: H9-O1-C2-C3 -66°; O1-C2-C3-N4 72°; C2-C3-N4-N5 155°; hydrogen bond O1-H···N8 2.17 Å | 0.008
3: H9-O1-C2-C3 -180°; O1-C2-C3-N4 179°; C2-C3-N4-N5 -73° | 0.102
4: H9-O1-C2-C3 -77°; O1-C2-C3-N4 -178°; C2-C3-N4-N5 74° | 0.112
5: H9-O1-C2-C3 79°; O1-C2-C3-N4 -179°; C2-C3-N4-N5 82° | 0.117

**Nc1ccc2ccc(O)cc2n1**

1: H13-N1-C2-C3 165°; C7-C8-O9-H19 -180° | 0.000
2: H13-N1-C2-C3 28°; C7-C8-O9-H19 0° | 0.039

**C=Cc1nn(C(=O)OC)nc1S(=O)(=O)N[C@H](O)C=O**

1: C1-C2-C3-N4 7°; N4-N5-C6-O7 -1°; N5-C6-O8-C9 180°; N10-C11-S12-O13 165°; C11-S12-N15-C16 59°; hydrogen bond O17-H···O19 2.03 Å | 0.000
2: C1-C2-C3-N4 5°; N4-N5-C6-O7 -4°; N5-C6-O8-C9 179°; N10-C11-S12-O13 156°; C11-S12-N15-C16 -67°; hydrogen bond O17-H···N10 2.08 Å | 0.027
3: C1-C2-C3-N4 5°; N4-N5-C6-O7 -180°; N5-C6-O8-C9 -180°; N10-C11-S12-O13 140°; C11-S12-N15-C16 -71°; hydrogen bond N15-H···O19 2.13 Å | 0.050
4: C1-C2-C3-N4 178°; N4-N5-C6-O7 -179°; N5-C6-O8-C9 -179°; N10-C11-S12-O13 -108°; C11-S12-N15-C16 72°; hydrogen bond O17-H···O19 2.01 Å | 0.058
5: C1-C2-C3-N4 -5°; N4-N5-C6-O7 1°; N5-C6-O8-C9 179°; N10-C11-S12-O13 -130°; C11-S12-N15-C16 74°; hydrogen bond O17-H···O19 2.01 Å | 0.064

**O=S(=O)(C1CCCCCCC1)[C@]12CCCC[C@H]1CCN2**

1: O1-S2-C4-C5 -75°; O1-S2-C12-C13 -157°; S2 on C12 equatorial; N20 on C12 axial; C18 on C17 equatorial | 0.000
2: O1-S2-C4-C5 56°; O1-S2-C12-C13 -156°; S2 on C12 axial; N20 on C12 equatorial; C18 on C17 axial; hydrogen bond N20-H···O1 2.18 Å | 0.010
3: O1-S2-C4-C5 -61°; O1-S2-C12-C13 -74° | 0.057
4: O1-S2-C4-C5 53°; O1-S2-C12-C13 -162° | 0.061
5: O1-S2-C4-C5 -45°; O1-S2-C12-C13 162° | 0.099